**Calculated vibrations (isolated molecules, harmonic)**

CC/C=C/N(C)C, C6H13N

Frequencies (harmonic, cm-1): 65, 116, 166, 176, 242, 252, 271, 338, 359, 440, 462, 572, 781, 816, 878, 927, 966, 1041, 1083, 1094, 1117, 1127, 1152, 1177, 1250, 1294, 1323, 1346, 1376, 1397, 1411, 1446, 1473, 1491, 1492, 1498, 1504, 1512, 1515, 1527, 1713, 2964, 2972, 3018, 3034, 3062, 3082, 3084, 3109, 3115, 3128, 3131, 3148, 3166
Zero-point energy: 114.6 kcal/mol
Entropy at 298.15 K (vibrations below 60 cm^-1 counted as 60): 381.7 J/(mol K)
Rotational constants (GHz): 6.004, 1.151, 1.069

CC/C=C\N(C)C, C6H13N

Frequencies (harmonic, cm-1): 46, 82, 181, 219, 236, 253, 297, 336, 356, 438, 553, 679, 757, 805, 820, 899, 966, 1022, 1075, 1086, 1100, 1128, 1138, 1177, 1265, 1302, 1305, 1348, 1404, 1410, 1447, 1453, 1485, 1491, 1499, 1502, 1508, 1512, 1525, 1533, 1705, 2972, 2976, 3031, 3047, 3079, 3086, 3103, 3109, 3126, 3129, 3140, 3146, 3166
Zero-point energy: 115.0 kcal/mol
Entropy at 298.15 K (vibrations below 60 cm^-1 counted as 60): 380.1 J/(mol K)
Rotational constants (GHz): 5.342, 1.440, 1.246

CC/C=C\OC, C5H10O

Frequencies (harmonic, cm-1): 28, 36, 170, 179, 256, 279, 370, 529, 660, 749, 806, 881, 933, 986, 1044, 1096, 1152, 1163, 1185, 1232, 1291, 1309, 1348, 1410, 1434, 1488, 1497, 1505, 1506, 1514, 1515, 1726, 3018, 3037, 3037, 3084, 3096, 3116, 3120, 3152, 3156, 3185
Zero-point energy: 89.0 kcal/mol
Entropy at 298.15 K (vibrations below 60 cm^-1 counted as 60): 362.4 J/(mol K)
Rotational constants (GHz): 9.282, 1.638, 1.527

CC/C=C\ON=O, C4H7NO2

Frequencies (harmonic, cm-1): 40, 80, 141, 172, 243, 288, 332, 491, 539, 702, 758, 789, 830, 897, 945, 1044, 1069, 1099, 1186, 1265, 1305, 1346, 1413, 1423, 1496, 1507, 1514, 1703, 1750, 3040, 3043, 3098, 3120, 3124, 3175, 3212
Zero-point energy: 68.9 kcal/mol
Entropy at 298.15 K (vibrations below 60 cm^-1 counted as 60): 371.0 J/(mol K)
Rotational constants (GHz): 7.992, 1.113, 1.030

CC/C=C/OP(=O)(OC)OC, C6H13O4P

Frequencies (harmonic, cm-1): 22, 38, 61, 79, 101, 102, 110, 124, 191, 210, 222, 234, 308, 322, 373, 401, 440, 495, 523, 564, 785, 799, 840, 887, 911, 943, 961, 1038, 1095, 1097, 1108, 1167, 1174, 1192, 1193, 1220, 1221, 1278, 1299, 1313, 1354, 1378, 1415, 1483, 1486, 1492, 1506, 1510, 1510, 1514, 1518, 1518, 1731, 3034, 3038, 3057, 3058, 3076, 3115, 3121, 3142, 3142, 3168, 3172, 3173, 3199
Zero-point energy: 123.4 kcal/mol
Entropy at 298.15 K (vibrations below 60 cm^-1 counted as 60): 503.9 J/(mol K)
Rotational constants (GHz): 1.777, 0.452, 0.400

CC/C=C\OP(=O)(OC)OC, C6H13O4P

Frequencies (harmonic, cm-1): 17, 30, 47, 58, 83, 103, 109, 150, 200, 211, 222, 257, 272, 355, 365, 446, 498, 514, 543, 632, 773, 791, 817, 868, 886, 942, 954, 1041, 1081, 1096, 1101, 1122, 1172, 1192, 1193, 1220, 1221, 1266, 1305, 1313, 1349, 1413, 1425, 1483, 1487, 1496, 1506, 1510, 1510, 1514, 1518, 1519, 1727, 3038, 3042, 3057, 3058, 3099, 3118, 3122, 3142, 3143, 3172, 3173, 3175, 3217
Zero-point energy: 123.6 kcal/mol
Entropy at 298.15 K (vibrations below 60 cm^-1 counted as 60): 502.9 J/(mol K)
Rotational constants (GHz): 1.490, 0.548, 0.487